A distorted molecule, calculated positions (pm) and forces (nN, ±0.014). Atoms in the order of the SMILES, hydrogens last

# C#C/C=C/C=N/c1cccs1

Energy above the relaxed shape: 896 zJ

{"atoms": ["C", "C", "C", "C", "C", "N", "C", "C", "C", "C", "S", "H", "H", "H", "H", "H", "H", "H"],
 "positions": [[-399.9, 7.6, 331.6], [-323.1, 9.5, 253.1], [-205.7, 21.8, 163.5], [-189.4, -64.8, 75.0], [-61.6, -63.5, -0.4], [23.5, 56.5, 4.1], [120.8, 42.5, -80.6], [202.4, -67.8, -136.0], [322.8, -12.1, -205.5], [320.3, 127.5, -225.3], [181.6, 190.4, -131.6], [-501.9, 17.3, 401.6], [-144.8, 118.8, 175.4], [-241.0, -154.4, 84.8], [-48.0, -138.2, -72.2], [187.2, -148.5, -98.2], [393.7, -84.7, -259.8], [387.5, 174.6, -259.3]],
 "forces": [[-23.724, 0.361, 20.658], [19.81, 1.367, -17.637], [-4.414, 9.994, 9.273], [7.386, -5.309, -6.184], [1.048, 8.834, 1.959], [-9.982, -9.401, 2.124], [8.026, -2.969, -5.417], [3.139, 20.375, -5.168], [-2.803, -2.063, -1.194], [-16.436, -13.894, 10.655], [3.417, 2.587, -2.352], [5.992, -0.803, -3.665], [-1.404, -2.97, -0.496], [-1.72, -2.222, -0.959], [1.159, -1.5, -1.671], [-1.936, -15.787, 6.024], [-1.495, 2.326, 1.794], [13.94, 11.072, -7.742]]}